Conformers (computed, gas phase, atoms numbered as in the SMILES, hydrogens last, ±0.004 eV):

ON1CCC(S)CC1:

conformer  shape                                                                          relative energy (eV)
1          H9-O1-N2-C3 121°; C4-C5-S6-H15 -62°; O1 on N2 equatorial; S6 on C5 equatorial  0.000
2          H9-O1-N2-C3 120°; C4-C5-S6-H15 178°; O1 on N2 equatorial; S6 on C5 equatorial  0.014
3          H9-O1-N2-C3 -121°; C4-C5-S6-H15 -63°; O1 on N2 axial; S6 on C5 equatorial      0.045
4          H9-O1-N2-C3 -121°; C4-C5-S6-H15 61°; O1 on N2 axial; S6 on C5 equatorial       0.065
5          H9-O1-N2-C3 121°; C4-C5-S6-H15 61°; O1 on N2 axial; S6 on C5 axial             0.082

SC1CCN(Br)CC1:

conformer  shape                                                        relative energy (eV)
1          H9-S1-C2-C3 -63°; S1 on C2 equatorial; Br6 on N5 equatorial  0.000
2          H9-S1-C2-C3 62°; S1 on C2 equatorial; Br6 on N5 equatorial   0.017
3          H9-S1-C2-C3 61°; S1 on C2 equatorial; Br6 on N5 axial        0.053
4          H9-S1-C2-C3 -178°; S1 on C2 equatorial; Br6 on N5 axial      0.073
5          H9-S1-C2-C3 -60°; S1 on C2 axial; Br6 on N5 axial            0.089

SC1CCN(Cl)CC1:

conformer  shape                                                        relative energy (eV)
1          H9-S1-C2-C3 64°; S1 on C2 equatorial; Cl6 on N5 equatorial   0.000
2          H9-S1-C2-C3 -62°; S1 on C2 equatorial; Cl6 on N5 equatorial  0.017
3          H9-S1-C2-C3 -63°; S1 on C2 axial; Cl6 on N5 equatorial       0.049
4          H9-S1-C2-C3 65°; S1 on C2 axial; Cl6 on N5 equatorial        0.049
5          H9-S1-C2-C3 -62°; S1 on C2 equatorial; Cl6 on N5 axial       0.056

SN1CCC(Cc2ccccc2)CC1:

conformer  shape                                                                                            relative energy (eV)
1          H15-S1-N2-C3 64°; C4-C5-C6-C7 -63°; C5-C6-C7-C8 102°; S1 on N2 equatorial; C6 on C5 equatorial   0.000
2          H15-S1-N2-C3 64°; C4-C5-C6-C7 62°; C5-C6-C7-C8 90°; S1 on N2 equatorial; C6 on C5 equatorial     0.041
3          H15-S1-N2-C3 64°; C4-C5-C6-C7 62°; C5-C6-C7-C8 70°; S1 on N2 equatorial; C6 on C5 axial          0.074
4          H15-S1-N2-C3 117°; C4-C5-C6-C7 177°; C5-C6-C7-C8 103°; S1 on N2 equatorial; C6 on C5 equatorial  0.116
5          H15-S1-N2-C3 -117°; C4-C5-C6-C7 64°; C5-C6-C7-C8 90°; S1 on N2 equatorial; C6 on C5 equatorial   0.155

c1ccc(C2CCN(C3CC3)CC2)cc1:

conformer  shape                                                                           relative energy (eV)
1          C3-C4-C5-C6 -118°; C7-N8-C9-C10 -84°; C4 on C5 equatorial; C9 on N8 equatorial  0.000
2          C3-C4-C5-C6 57°; C7-N8-C9-C10 152°; C4 on C5 equatorial; C9 on N8 axial         0.112
3          C3-C4-C5-C6 -61°; C7-N8-C9-C10 -69°; C4 on C5 equatorial; C9 on N8 equatorial   0.195
4          C3-C4-C5-C6 62°; C7-N8-C9-C10 152°                                              0.279

c1ccc(C2CCN(c3ccccc3)CC2)cc1:

conformer  shape                                 relative energy (eV)
1          C3-C4-C5-C6 -60°; C7-N8-C9-C10 -123°  0.000
2          C3-C4-C5-C6 62°; C7-N8-C9-C10 57°     0.096
3          C3-C4-C5-C6 48°; C7-N8-C9-C10 -6°     0.235
4          C3-C4-C5-C6 -66°; C7-N8-C9-C10 152°   0.247